**Bond dissociation enthalpy by substituent, computed (gas phase, 298.15 K, from a machine-learned potential, ±2 kJ/mol)**

{"substituent": "H", "molecule": "3-nitropyridine, O=[N+]([O-])c1cccnc1", "product": "O=[N+]([O-])c1[c]nccc1 + [H]", "bond_dissociation_enthalpy_kj_per_mol": 457.4}
{"substituent": "benzyl", "molecule": "O=[N+]([O-])c1cncc(Cc2ccccc2)c1", "product": "O=[N+]([O-])c1[c]ncc(Cc2ccccc2)c1 + [H]", "bond_dissociation_enthalpy_kj_per_mol": 457.7}
{"substituent": "hydroxymethyl", "molecule": "O=[N+]([O-])c1cncc(CO)c1", "product": "O=[N+]([O-])c1[c]ncc(CO)c1 + [H]", "bond_dissociation_enthalpy_kj_per_mol": 458.1}
{"substituent": "cyclopropyl", "molecule": "O=[N+]([O-])c1cncc(C2CC2)c1", "product": "O=[N+]([O-])c1[c]ncc(C2CC2)c1 + [H]", "bond_dissociation_enthalpy_kj_per_mol": 458.5}
{"substituent": "vinyl", "molecule": "C=Cc1cncc([N+](=O)[O-])c1", "product": "C=Cc1cn[c]c([N+](=O)[O-])c1 + [H]", "bond_dissociation_enthalpy_kj_per_mol": 458.7}
{"substituent": "cyano", "molecule": "N#Cc1cncc([N+](=O)[O-])c1", "product": "N#Cc1cn[c]c([N+](=O)[O-])c1 + [H]", "bond_dissociation_enthalpy_kj_per_mol": 460.9}
{"substituent": "hydroxy", "molecule": "O=[N+]([O-])c1cncc(O)c1", "product": "O=[N+]([O-])c1[c]ncc(O)c1 + [H]", "bond_dissociation_enthalpy_kj_per_mol": 462.1}
{"substituent": "fluoro", "molecule": "O=[N+]([O-])c1cncc(F)c1", "product": "O=[N+]([O-])c1[c]ncc(F)c1 + [H]", "bond_dissociation_enthalpy_kj_per_mol": 462.3}